**Calculated bond lengths and angles (gas phase, atoms numbered as in the SMILES, hydrogens last)**

C=C/C=C/C=C\C=C/c1cccs1

{"bond": "C1=C2", "length_angstrom": 1.340}
{"bond": "C2-C3", "length_angstrom": 1.446}
{"bond": "C3=C4", "length_angstrom": 1.350}
{"bond": "C4-C5", "length_angstrom": 1.442}
{"bond": "C5=C6", "length_angstrom": 1.356}
{"bond": "C6-C7", "length_angstrom": 1.442}
{"bond": "C7=C8", "length_angstrom": 1.353}
{"bond": "C8-C9", "length_angstrom": 1.449}
{"bond": "C9:C10", "length_angstrom": 1.378}
{"bond": "C10:C11", "length_angstrom": 1.416}
{"bond": "C11:C12", "length_angstrom": 1.366}
{"bond": "C12:S13", "length_angstrom": 1.711}
{"bond": "S13:C9", "length_angstrom": 1.728}

{"angle": "C1-C2-C3", "value_degrees": 123.7}
{"angle": "C2-C3-C4", "value_degrees": 123.5}
{"angle": "C3-C4-C5", "value_degrees": 122.9}
{"angle": "C4-C5-C6", "value_degrees": 126.6}
{"angle": "C5-C6-C7", "value_degrees": 125.0}
{"angle": "C6-C7-C8", "value_degrees": 127.8}
{"angle": "C7-C8-C9", "value_degrees": 131.4}
{"angle": "C8-C9-C10", "value_degrees": 123.6}
{"angle": "C8-C9-S13", "value_degrees": 126.7}
{"angle": "C10-C9-S13", "value_degrees": 109.8}
{"angle": "C9-C10-C11", "value_degrees": 113.7}
{"angle": "C10-C11-C12", "value_degrees": 112.2}
{"angle": "C11-C12-S13", "value_degrees": 111.7}
{"angle": "C12-S13-C9", "value_degrees": 92.6}

C=C/C=C/C=C\C=C\c1cccs1

{"bond": "C1=C2", "length_angstrom": 1.340}
{"bond": "C2-C3", "length_angstrom": 1.446}
{"bond": "C3=C4", "length_angstrom": 1.349}
{"bond": "C4-C5", "length_angstrom": 1.442}
{"bond": "C5=C6", "length_angstrom": 1.354}
{"bond": "C6-C7", "length_angstrom": 1.441}
{"bond": "C7=C8", "length_angstrom": 1.349}
{"bond": "C8-C9", "length_angstrom": 1.445}
{"bond": "C9:C10", "length_angstrom": 1.375}
{"bond": "C10:C11", "length_angstrom": 1.419}
{"bond": "C11:C12", "length_angstrom": 1.365}
{"bond": "C12:S13", "length_angstrom": 1.713}
{"bond": "S13:C9", "length_angstrom": 1.727}

{"angle": "C1-C2-C3", "value_degrees": 123.6}
{"angle": "C2-C3-C4", "value_degrees": 123.8}
{"angle": "C3-C4-C5", "value_degrees": 122.9}
{"angle": "C4-C5-C6", "value_degrees": 126.3}
{"angle": "C5-C6-C7", "value_degrees": 126.2}
{"angle": "C6-C7-C8", "value_degrees": 122.4}
{"angle": "C7-C8-C9", "value_degrees": 126.1}
{"angle": "C8-C9-C10", "value_degrees": 126.4}
{"angle": "C8-C9-S13", "value_degrees": 123.2}
{"angle": "C10-C9-S13", "value_degrees": 110.4}
{"angle": "C9-C10-C11", "value_degrees": 113.3}
{"angle": "C10-C11-C12", "value_degrees": 112.3}
{"angle": "C11-C12-S13", "value_degrees": 111.8}
{"angle": "C12-S13-C9", "value_degrees": 92.2}

C=C/C=C/C=C\C=C\c1ccncc1

{"bond": "C1=C2", "length_angstrom": 1.340}
{"bond": "C2-C3", "length_angstrom": 1.447}
{"bond": "C3=C4", "length_angstrom": 1.349}
{"bond": "C4-C5", "length_angstrom": 1.442}
{"bond": "C5=C6", "length_angstrom": 1.354}
{"bond": "C6-C7", "length_angstrom": 1.443}
{"bond": "C7=C8", "length_angstrom": 1.347}
{"bond": "C8-C9", "length_angstrom": 1.461}
{"bond": "C9:C10", "length_angstrom": 1.398}
{"bond": "C10:C11", "length_angstrom": 1.386}
{"bond": "C11:N12", "length_angstrom": 1.338}
{"bond": "N12:C13", "length_angstrom": 1.334}
{"bond": "C13:C14", "length_angstrom": 1.389}
{"bond": "C14:C9", "length_angstrom": 1.396}

{"angle": "C1-C2-C3", "value_degrees": 123.6}
{"angle": "C2-C3-C4", "value_degrees": 123.7}
{"angle": "C3-C4-C5", "value_degrees": 122.8}
{"angle": "C4-C5-C6", "value_degrees": 126.4}
{"angle": "C5-C6-C7", "value_degrees": 126.0}
{"angle": "C6-C7-C8", "value_degrees": 122.4}
{"angle": "C7-C8-C9", "value_degrees": 126.1}
{"angle": "C8-C9-C10", "value_degrees": 123.9}
{"angle": "C8-C9-C14", "value_degrees": 119.6}
{"angle": "C10-C9-C14", "value_degrees": 116.5}
{"angle": "C9-C10-C11", "value_degrees": 119.4}
{"angle": "C10-C11-N12", "value_degrees": 124.2}
{"angle": "C11-N12-C13", "value_degrees": 116.3}
{"angle": "N12-C13-C14", "value_degrees": 123.9}

C=C/C=C/C=C\CC(=O)O

{"bond": "C1=C2", "length_angstrom": 1.340}
{"bond": "C2-C3", "length_angstrom": 1.448}
{"bond": "C3=C4", "length_angstrom": 1.348}
{"bond": "C4-C5", "length_angstrom": 1.448}
{"bond": "C5=C6", "length_angstrom": 1.342}
{"bond": "C6-C7", "length_angstrom": 1.496}
{"bond": "C7-C8", "length_angstrom": 1.506}
{"bond": "C8=O9", "length_angstrom": 1.201}
{"bond": "C8-O10", "length_angstrom": 1.350}

{"angle": "C1-C2-C3", "value_degrees": 123.6}
{"angle": "C2-C3-C4", "value_degrees": 123.8}
{"angle": "C3-C4-C5", "value_degrees": 123.0}
{"angle": "C4-C5-C6", "value_degrees": 126.2}
{"angle": "C5-C6-C7", "value_degrees": 125.2}
{"angle": "C6-C7-C8", "value_degrees": 112.6}
{"angle": "C7-C8-O9", "value_degrees": 126.4}
{"angle": "C7-C8-O10", "value_degrees": 111.0}
{"angle": "O9-C8-O10", "value_degrees": 122.6}

C=C/C=C\C=C/CC(=O)O

{"bond": "C1=C2", "length_angstrom": 1.340}
{"bond": "C2-C3", "length_angstrom": 1.450}
{"bond": "C3=C4", "length_angstrom": 1.351}
{"bond": "C4-C5", "length_angstrom": 1.450}
{"bond": "C5=C6", "length_angstrom": 1.343}
{"bond": "C6-C7", "length_angstrom": 1.498}
{"bond": "C7-C8", "length_angstrom": 1.505}
{"bond": "C8=O9", "length_angstrom": 1.202}
{"bond": "C8-O10", "length_angstrom": 1.350}

{"angle": "C1-C2-C3", "value_degrees": 122.7}
{"angle": "C2-C3-C4", "value_degrees": 126.4}
{"angle": "C3-C4-C5", "value_degrees": 126.0}
{"angle": "C4-C5-C6", "value_degrees": 124.4}
{"angle": "C5-C6-C7", "value_degrees": 124.4}
{"angle": "C6-C7-C8", "value_degrees": 112.9}
{"angle": "C7-C8-O9", "value_degrees": 126.5}
{"angle": "C7-C8-O10", "value_degrees": 110.9}
{"angle": "O9-C8-O10", "value_degrees": 122.6}

C=C/C=C\C=C\CC(=O)O

{"bond": "C1=C2", "length_angstrom": 1.340}
{"bond": "C2-C3", "length_angstrom": 1.450}
{"bond": "C3=C4", "length_angstrom": 1.349}
{"bond": "C4-C5", "length_angstrom": 1.450}
{"bond": "C5=C6", "length_angstrom": 1.340}
{"bond": "C6-C7", "length_angstrom": 1.492}
{"bond": "C7-C8", "length_angstrom": 1.507}
{"bond": "C8=O9", "length_angstrom": 1.202}
{"bond": "C8-O10", "length_angstrom": 1.350}

{"angle": "C1-C2-C3", "value_degrees": 122.8}
{"angle": "C2-C3-C4", "value_degrees": 126.3}
{"angle": "C3-C4-C5", "value_degrees": 126.3}
{"angle": "C4-C5-C6", "value_degrees": 122.6}
{"angle": "C5-C6-C7", "value_degrees": 123.6}
{"angle": "C6-C7-C8", "value_degrees": 112.7}
{"angle": "C7-C8-O9", "value_degrees": 126.1}
{"angle": "C7-C8-O10", "value_degrees": 111.1}
{"angle": "O9-C8-O10", "value_degrees": 122.7}